Calculated vibrations of COc1ccc(/C=C/C=C/c2ccncc2)cc1, C16H15NO (isolated molecules, harmonic)

Harmonic vibrations (cm^-1): 16, 28, 39, 43, 90, 120, 138, 160, 189, 229, 258, 277, 304, 310, 384, 397, 416, 427, 464, 497, 521, 544, 584, 628, 652, 677, 728, 747, 776, 803, 820, 836, 853, 859, 875, 879, 896, 945, 957, 976, 979, 1002, 1007, 1014, 1028, 1081, 1089, 1108, 1130, 1167, 1183, 1196, 1214, 1219, 1239, 1249, 1255, 1269, 1291, 1320, 1331, 1339, 1342, 1361, 1385, 1445, 1456, 1480, 1507, 1517, 1530, 1553, 1596, 1620, 1640, 1654, 1667, 1678, 3023, 3092, 3136, 3145, 3152, 3160, 3161, 3170, 3172, 3174, 3189, 3190, 3203, 3208, 3222
Zero-point energy: 168.5 kcal/mol
Entropy at 298.15 K (vibrations below 60 cm^-1 counted as 60): 535.5 J/(mol K)
Rotational constants (GHz): 2.500, 0.100, 0.096